## Computed geometry (gas phase, Å, at the energy minimum)

13
C5H6ClN
H -2.05 2.87 0.82
N 0.54 -1.45 -1.25
H 1.98 -0.17 -0.32
C 0.04 0.62 -0.11
Cl 0.73 -4.04 -1.10
C -1.80 1.93 1.30
C 1.18 -2.41 -0.76
H -2.71 1.33 1.38
C -0.79 1.21 0.53
C 1.04 -0.12 -0.89
H 2.04 -2.34 -0.10
H 1.24 0.42 -1.82
H -1.44 2.14 2.31
SMILES: CC#CC/N=C/Cl

14
C5H7NS
C 0.10 -0.07 1.41
H -1.13 1.50 -1.10
C 0.40 -0.13 -2.46
C 0.01 0.63 0.43
H 0.25 2.46 -0.56
N 0.74 0.94 -1.88
S -0.96 -1.23 -2.17
C 0.21 -0.91 2.60
C -0.08 1.45 -0.78
H -1.26 -0.80 -0.93
H -0.05 -1.94 2.37
H 1.23 -0.90 2.98
H 0.99 -0.47 -3.31
H -0.45 -0.55 3.39
SMILES: CC#CC/N=C\S